**Isomers (calculated, isolated molecules, 298.15 K, ±0.011 eV)**

C13H16O3:

isomer: ΔH relative to the lowest isomer listed (eV)
- COc1ccc([C@@H]2CC[C@H](OC)C2=O)cc1: 0.000
- COc1ccc([C@@H]2CC[C@@H](OC)C2=O)cc1: 0.049

C9H15ClO:

- C=C(CCl)CO/C=C/C(C)C: 0.000
- C=C(CCl)CO/C=C\C(C)C: 0.024

C12H13NO3:

- CC(=O)Oc1cccc(/C=C\CC(N)=O)c1: 0.000
- CC(=O)Oc1cccc(/C=C/CC(N)=O)c1: 0.075